## Geometry (calculated, isolated molecules, Å, at the energy minimum)

30
C13H14O3
O -3.190 -0.712 0.004
H 0.130 -2.884 0.406
H 4.124 3.720 1.097
C -2.533 -1.650 -0.364
H -2.520 -0.471 -2.686
C 0.200 -0.977 1.289
H -0.944 -0.505 -1.149
C -0.184 -1.849 0.356
H 1.812 0.482 -0.486
C 3.064 2.088 0.187
C -1.079 -1.532 -0.807
H 3.765 1.980 -0.628
C 1.960 1.248 0.265
H 0.855 -1.335 2.075
H 2.510 3.951 2.960
C 3.266 3.066 1.157
H -0.872 0.734 0.568
O -2.970 -2.916 -0.363
H -0.704 0.653 2.300
C 2.359 3.196 2.201
H 0.548 2.459 3.088
C -1.338 -2.214 -3.041
C 1.254 2.353 2.274
C -2.180 -1.234 -3.369
O -0.751 -2.440 -1.837
C 1.040 1.374 1.306
H -1.025 -2.965 -3.751
H -2.548 -1.204 -4.382
H -3.878 -2.889 -0.036
C -0.172 0.474 1.363
SMILES: C=CO[C@H](/C=C\Cc1ccccc1)C(=O)O

39
C16H22O
C -3.210 4.038 1.117
C -2.132 -1.191 -1.469
H -4.411 2.297 1.481
C 1.891 -2.066 -0.169
H -0.113 -1.394 0.193
H -1.556 -2.790 -2.722
H 0.775 2.075 -1.046
H 3.351 -1.772 1.386
C -1.261 -2.065 -1.976
C 1.569 -3.494 0.269
H 2.678 -0.263 0.764
H -2.509 0.733 1.372
H 1.230 -4.098 -0.569
H -4.043 4.725 1.167
C 2.932 -2.093 -1.286
H 1.118 0.046 -2.205
H 2.458 -3.960 0.695
H -1.871 -0.428 -0.755
H 2.541 -2.593 -2.171
C 0.114 1.303 0.902
C -1.924 4.514 0.882
H 0.787 -3.499 1.032
H 3.818 -2.633 -0.950
H -3.152 -1.234 -1.819
C 0.785 0.003 -1.175
O 0.052 -2.216 -1.681
H -1.754 5.574 0.749
H 3.240 -1.085 -1.564
C 0.589 1.147 -0.517
C -0.854 3.630 0.824
C 2.439 -1.293 1.028
C -1.050 2.259 0.997
H 0.146 4.008 0.648
C -3.416 2.675 1.293
H 0.939 1.680 1.512
H 1.723 -1.282 1.852
C 0.591 -1.389 -0.646
C -2.341 1.793 1.231
H -0.169 0.339 1.324
SMILES: C=CO[C@H](/C=C\Cc1ccccc1)C(C)(C)C